## Computed reaction energies (isolated molecules, 298.15 K, ±3 kJ/mol)

reaction: type | reaction enthalpy (kJ/mol) | ΔG (kJ/mol)
C=CC1CCN(OC(C)=O)CC1 + hydrogen chloride, Cl ⇌ CC(=O)ON1CCC(CCCl)CC1: addition of hydrogen chloride to the C=C bond | -62 | -17
C=CC1CCN(OC(C)=O)CC1 + chlorine, ClCl ⇌ C=CC1CCN(OC(=O)CCl)CC1 + hydrogen chloride, Cl: chlorination of a saturated carbon | -98 | -94
C=CC1CCN(OC(C)=O)CC1 + hydrogen bromide, Br ⇌ CC(=O)ON1CCC(C(C)Br)CC1: addition of hydrogen bromide to the C=C bond | -82 | -36
C=CC1CCN(OC(C)=O)CC1 + methane, C ⇌ ethylene, C=C + CC(=O)ON1CCC(C)CC1: exchange of groups with methane | 20 | 16
C=CC1CCN(OC(C)=O)CC1 + 1,3-butadiene, C=CC=C ⇌ CC(=O)ON1CCC(C2CC=CCC2)CC1: Diels-Alder reaction with 1,3-butadiene | -157 | -93
C=CC1CCN(OC(C)=O)CC1 + hydrogen, [H][H] ⇌ CCC1CCN(OC(C)=O)CC1: hydrogenation of the C=C bond | -125 | -90
C=CC1CCN(OC(C)=O)CC1 + hydrogen chloride, Cl ⇌ CC(=O)ON1CCC(C(C)Cl)CC1: addition of hydrogen chloride to the C=C bond | -75 | -29
C=CC1CCN(OC(C)=O)CC1 + chlorine, ClCl ⇌ C=CC1(Cl)CCN(OC(C)=O)CC1 + hydrogen chloride, Cl: chlorination of a saturated carbon | -131 | -128